## Calculated enthalpies of isomers (isolated molecules, 298.15 K, ±0.01 eV)

### C11H14ClN

{"isomer": "CN(C)C/C=C\\c1ccc(Cl)cc1", "enthalpy_above_the_lowest_of_these_ev": 0.076}
{"isomer": "CN(C)C/C=C/c1ccc(Cl)cc1", "enthalpy_above_the_lowest_of_these_ev": 0.000}

### C8H13NO2S

{"isomer": "C[S@](=O)[C@@](O)(C#N)CC1CCC1", "enthalpy_above_the_lowest_of_these_ev": 0.082}
{"isomer": "C[S@](=O)[C@](O)(C#N)CC1CCC1", "enthalpy_above_the_lowest_of_these_ev": 0.000}